Conformers, calculated (isolated molecules, atoms numbered as in the SMILES, hydrogens last, from a machine-learned potential, ±0.004 eV):

**NC[C@H]1C[C@@]2(C(F)(F)F)N[C@@]2(O)C1**

conformer  shape                                                                                                          energy above the lowest (eV)
1          H14-N1-C2-C3 -89°; N1-C2-C3-C4 -67°; C4-C5-C6-F7 -177°; N10-C11-O12-H22 -20°; hydrogen bond N10-H···N1 2.05 Å  0.000
2          H14-N1-C2-C3 67°; N1-C2-C3-C4 171°; C4-C5-C6-F7 -176°; N10-C11-O12-H22 -24°                                    0.131
3          H14-N1-C2-C3 67°; N1-C2-C3-C4 59°; C4-C5-C6-F7 -57°; N10-C11-O12-H22 -25°                                      0.165
4          H14-N1-C2-C3 -61°; N1-C2-C3-C4 -63°; C4-C5-C6-F7 -57°; N10-C11-O12-H22 -23°                                    0.180
5          H14-N1-C2-C3 -59°; N1-C2-C3-C4 177°; C4-C5-C6-F7 63°; N10-C11-O12-H22 -24°                                     0.187

**NC[C@@H]1C[C@@]23[C@@H](CC[C@@H]2[C@@H](Br)[C@@H]3[N+](=O)[O-])CN1**

conformer  shape                                                                                                                                        energy above the lowest (eV)
1          H18-N1-C2-C3 -167°; N1-C2-C3-C4 -177°; C10-C12-N13-O14 158°; C2 on C3 equatorial; C9 on C5 equatorial; C12 on C5 axial; C7 on C6 equatorial  0.000
2          H18-N1-C2-C3 176°; N1-C2-C3-C4 58°; C10-C12-N13-O14 -21°; C2 on C3 equatorial; C9 on C5 equatorial; C12 on C5 axial; C7 on C6 equatorial     0.037
3          H18-N1-C2-C3 -94°; N1-C2-C3-C4 175°; C10-C12-N13-O14 159°; C2 on C3 equatorial; C9 on C5 equatorial; C12 on C5 axial; C7 on C6 equatorial    0.054
4          H18-N1-C2-C3 44°; N1-C2-C3-C4 61°; C10-C12-N13-O14 -21°; C2 on C3 equatorial; C9 on C5 equatorial; C12 on C5 axial; C7 on C6 equatorial      0.059
5          H18-N1-C2-C3 51°; N1-C2-C3-C4 -178°; C10-C12-N13-O14 160°; C2 on C3 equatorial; C9 on C5 equatorial; C12 on C5 axial; C7 on C6 equatorial    0.062

**NC[C@@H]1C[C@@]23[C@@H](CC[C@@H]2[C@@H](Br)[C@H]3[N+](=O)[O-])CN1**

conformer  shape                                                                                                                                       energy above the lowest (eV)
1          H18-N1-C2-C3 77°; N1-C2-C3-C4 -177°; C10-C12-N13-O14 60°; C2 on C3 equatorial; C9 on C5 equatorial; C12 on C5 axial; C7 on C6 equatorial    0.000
2          H18-N1-C2-C3 -85°; N1-C2-C3-C4 64°; C10-C12-N13-O14 -118°; C2 on C3 equatorial; C9 on C5 equatorial; C12 on C5 axial; C7 on C6 equatorial   0.061
3          H18-N1-C2-C3 54°; N1-C2-C3-C4 -178°; C10-C12-N13-O14 -119°; C2 on C3 equatorial; C9 on C5 equatorial; C12 on C5 axial; C7 on C6 equatorial  0.075
4          H18-N1-C2-C3 -53°; N1-C2-C3-C4 -65°; C10-C12-N13-O14 -121°; C2 on C3 equatorial; C9 on C5 equatorial; C12 on C5 axial; C7 on C6 equatorial  0.078